Cube of single atoms of H, Na and O, Na17HO, computed

Start (Å):
Na (0.07, 0.08, 0.00); Na (1.65, 0.02, 0.15); Na (3.32, 0.03, -0.04); Na (3.46, 1.32, -0.12); Na (3.44, 3.17, 0.12); Na (2.24, 3.41, -0.00); Na (0.63, 3.48, -0.03); Na (-0.00, 2.42, -0.01); Na (-0.07, -0.01, 2.58); Na (2.39, -0.06, 3.56); Na (3.46, 0.49, 3.46); Na (3.59, 2.22, 3.46); Na (3.06, 3.54, 3.44); Na (1.40, 3.50, 3.50); Na (0.10, 3.31, 3.47); Na (-0.07, 1.72, 3.42); O (3.51, 0.01, 1.81); H (3.51, 3.57, 1.79); Na (0.11, 3.46, 1.83)

Relaxed: Na17HO
Energy released: 9290 kJ/mol, ±2%

Relaxed positions (Å):
Na (0.64, -1.44, -1.29); Na (1.28, 0.81, 1.82); Na (2.67, -2.01, 1.51); Na (3.75, 0.47, -0.15); Na (4.83, 4.61, -0.51); Na (1.79, 3.49, -0.44); Na (2.60, 7.04, -1.00); Na (-1.35, 1.47, 0.08); Na (-1.12, -1.69, 1.96); Na (2.79, -0.14, 4.23); Na (5.44, -0.81, 2.52); Na (3.96, 2.27, 2.28); Na (2.88, 5.71, 2.45); Na (1.64, 3.48, 4.88); Na (-1.76, 4.42, 5.54); Na (-1.20, 1.13, 4.24); O (3.46, 0.04, 2.07); H (3.99, 2.69, -0.05); Na (-0.50, 4.15, 2.25)

Heated to 2200 K, 1.5 ps at each temperature: Na11HO, Na3, Na2 and Na

---

House of single atoms of Mg and O, Mg8O8

Start (Å):
O -3.82 0.08 -0.06
Mg -1.93 -0.02 0.02
O -0.19 0.02 0.01
Mg 1.57 -0.04 -0.05
O 3.27 -0.12 -0.07
Mg 3.67 1.19 0.10
O 3.70 3.15 0.01
Mg 3.77 4.82 -0.00
O 2.77 6.03 -0.11
Mg 1.39 7.34 0.01
O 0.21 8.58 0.05
Mg -1.02 7.77 0.00
O -2.27 6.48 -0.02
Mg -3.58 5.24 0.01
O -3.90 3.56 -0.03
Mg -3.74 1.71 -0.05

Relaxed: Mg8O8
Energy released: 1057 kJ/mol, ±2%

Relaxed positions (Å):
O -3.52 0.45 -0.10
Mg -2.00 -0.51 -0.09
O -0.32 -1.12 -0.07
Mg 1.44 -0.75 -0.03
O 3.08 -0.03 0.01
Mg 4.05 1.47 0.06
O 4.67 3.16 0.09
Mg 4.27 4.90 0.08
O 3.51 6.53 0.07
Mg 1.99 7.48 0.05
O 0.31 8.10 0.02
Mg -1.45 7.73 -0.00
O -3.09 7.00 -0.03
Mg -4.06 5.50 -0.05
O -4.69 3.82 -0.08
Mg -4.29 2.07 -0.09

---

Stick-man of single atoms of Br and K, K11Br9

Start (Å):
K (3.06, -0.05, -0.03); K (1.42, 2.70, 0.03); K (-1.48, 2.60, 0.09); K (-3.02, 0.04, 0.05); K (-1.50, -2.71, -0.01); K (1.55, -2.67, 0.05); Br (0.01, -6.02, 0.03); Br (0.09, -9.27, -0.04); Br (0.06, -12.22, -0.00); K (-7.08, -2.10, 0.09); K (-4.77, -3.58, 0.03); K (-2.25, -4.97, -0.10); K (4.81, -2.74, 0.04); K (7.28, -0.93, 0.05); Br (-5.02, -20.50, 0.03); Br (-3.66, -18.13, -0.03); Br (-2.12, -15.76, 0.09); Br (2.16, -15.77, -0.03); Br (3.72, -18.15, 0.04); Br (4.92, -20.41, -0.10)

Relaxed: K11Br9
Energy released: 33.6 eV, ±2%

Relaxed positions (Å):
K 3.48 -6.61 2.05
K 3.68 -2.48 1.62
K -2.11 -4.13 2.71
K -4.43 -7.89 2.05
K 1.55 -5.34 -1.84
K -0.70 -8.66 1.15
Br -0.66 -5.43 0.37
Br 2.23 -8.02 -0.47
Br -3.21 -8.61 -0.83
K -5.99 -3.43 0.24
K -2.83 -5.68 -2.06
K -0.51 -9.48 -2.73
K 3.12 -10.88 0.13
K 7.20 -8.35 2.61
Br 3.12 -12.31 -4.48
Br 1.73 -11.96 -2.60
Br -0.46 -6.61 -3.92
Br -5.06 -4.92 2.76
Br -2.11 -8.43 3.85
Br 0.12 -11.41 -0.31

Heated to 2200 K, 1.5 ps at each temperature: K9Br7 and K2Br2